Conformers (calculated, isolated molecules, atoms numbered as in the SMILES, hydrogens last, ±0.4 kJ/mol)

C[C@@H](OC(F)(F)F)c1ccccc1

conformer: shape, relative energy (kJ/mol)
- 1: C1-C2-O3-C4 -146°; C2-O3-C4-F5 65°; C1-C2-C8-C9 98°, 0.0
- 2: C1-C2-O3-C4 -146°; C2-O3-C4-F5 -55°; C1-C2-C8-C9 105°, 0.0
- 3: C1-C2-O3-C4 -108°; C2-O3-C4-F5 178°; C1-C2-C8-C9 104°, 2.0
- 4: C1-C2-O3-C4 51°; C2-O3-C4-F5 -78°; C1-C2-C8-C9 177°, 14.1
- 5: C1-C2-O3-C4 85°; C2-O3-C4-F5 76°; C1-C2-C8-C9 155°, 15.0

C[C@@H](c1ccccc1)C1CC1

- 1: C1-C2-C3-C4 60°; C1-C2-C9-C10 85°, 0.0
- 2: C1-C2-C3-C4 38°; C1-C2-C9-C10 -158°, 2.0
- 3: C1-C2-C3-C4 66°; C1-C2-C9-C10 -29°, 5.5

C[C@@H](c1ccccc1)N(C)C

- 1: C1-C2-C3-C4 72°; C1-C2-N9-C10 54°, 0.0
- 2: C1-C2-C3-C4 44°; C1-C2-N9-C10 165°, 4.9
- 3: C1-C2-C3-C4 -180°; C1-C2-N9-C10 -60°, 6.7